**Enthalpies of isomers, computed (isolated molecules, 298.15 K)**

C6H11NO (±0.008 eV)

isomer,enthalpy above the lowest of these (eV)
C/N=C(\C)CC(C)=O,0.000
C/N=C(/C)CC(C)=O,0.053

C15H25ClN2O2S (±0.013 eV)

isomer,enthalpy above the lowest of these (eV)
ON[C@]12CCCCC[C@]13CCCC[C@]3(Cl)[C@H](N[C@@H]1CS1)O2,0.000
ON[C@]12CCCCC[C@]13CCCC[C@@]3(Cl)[C@H](N[C@@H]1CS1)O2,0.033
ON[C@]12CCCCC[C@]13CCCC[C@]3(Cl)[C@H](N[C@H]1CS1)O2,0.049
ON[C@]12CCCCC[C@]13CCCC[C@]3(Cl)[C@@H](N[C@H]1CS1)O2,0.174

C13H24N6Si (±0.013 eV)

isomer,enthalpy above the lowest of these (eV)
C[Si](C)(C)N1C[C@H](N)CC[C@H]1/C=C\N=C\c1cnn[nH]1,0.000
C[Si](C)(C)N1C[C@H](N)CC[C@H]1/C=C/N=C/c1cnn[nH]1,0.020
C[Si](C)(C)N1C[C@H](N)CC[C@@H]1/C=C/N=C\c1cnn[nH]1,0.111
C[Si](C)(C)N1C[C@H](N)CC[C@H]1/C=C\N=C/c1cnn[nH]1,0.297

C10H12OS (±0.01 eV)

isomer,enthalpy above the lowest of these (eV)
CS[C@H](c1ccccc1)[C@H]1CO1,0.000
CS[C@H](c1ccccc1)[C@@H]1CO1,0.011

C6H7ClO2 (±0.008 eV)

isomer,enthalpy above the lowest of these (eV)
O=CCC(=O)/C=C/CCl,0.000
O=CCC(=O)/C=C\CCl,0.085

C10H12N2O3 (±0.03 eV)

isomer,enthalpy above the lowest of these (eV)
CC(=O)NCNC(=O)c1cccc(O)c1,0.000
CC(=O)Nc1cc(C2CC2)oc1C(N)=O,1.075
Nc1ccc(/C(CCC(=O)O)=N/O)cc1,1.724
O=C(C[N+](=O)[O-])NCCc1ccccc1,3.274
C/N=C(/CCO)c1ccc([N+](=O)[O-])cc1,4.344

C6H13N3O (±0.009 eV)

isomer,enthalpy above the lowest of these (eV)
NC[C@H]1CN[C@@H](C(N)=O)C1,0.000
NC[C@H]1CN[C@H](C(N)=O)C1,0.027

C11H12OS (±0.01 eV)

isomer,enthalpy above the lowest of these (eV)
C=C(S)CO/C=C\c1ccccc1,0.000
C=C(S)CO/C=C/c1ccccc1,0.036